Computed conformers (isolated molecules, atoms numbered as in the SMILES, hydrogens last, machine-learned potential, ±0.1 kcal/mol)

**C=C[C@@H](Cl)OC/C=C/C(C)(C)C**

conformer  shape                                                                                         energy above the lowest (kcal/mol)
1          C1-C2-C3-Cl4 -125°; C2-C3-O5-C6 171°; C3-O5-C6-C7 -64°; O5-C6-C7-C8 117°; C7-C8-C9-C10 -1°    0.00
2          C1-C2-C3-Cl4 110°; C2-C3-O5-C6 173°; C3-O5-C6-C7 -64°; O5-C6-C7-C8 115°; C7-C8-C9-C10 -1°     0.01
3          C1-C2-C3-Cl4 -124°; C2-C3-O5-C6 171°; C3-O5-C6-C7 -169°; O5-C6-C7-C8 -121°; C7-C8-C9-C10 -2°  1.00
4          C1-C2-C3-Cl4 -127°; C2-C3-O5-C6 164°; C3-O5-C6-C7 -79°; O5-C6-C7-C8 -8°; C7-C8-C9-C10 0°      1.02
5          C1-C2-C3-Cl4 -127°; C2-C3-O5-C6 167°; C3-O5-C6-C7 179°; O5-C6-C7-C8 -6°; C7-C8-C9-C10 118°    1.47

**C=C[C@@H](Cl)OC/C=C/C(C)=O**

conformer  shape                                                                                         energy above the lowest (kcal/mol)
1          C1-C2-C3-Cl4 112°; C2-C3-O5-C6 172°; C3-O5-C6-C7 -176°; O5-C6-C7-C8 -1°; C7-C8-C9-C10 177°    0.00
2          C1-C2-C3-Cl4 -126°; C2-C3-O5-C6 168°; C3-O5-C6-C7 -180°; O5-C6-C7-C8 -4°; C7-C8-C9-C10 176°   0.08
3          C1-C2-C3-Cl4 -126°; C2-C3-O5-C6 163°; C3-O5-C6-C7 -82°; O5-C6-C7-C8 -4°; C7-C8-C9-C10 -179°   0.14
4          C1-C2-C3-Cl4 -124°; C2-C3-O5-C6 170°; C3-O5-C6-C7 -170°; O5-C6-C7-C8 -132°; C7-C8-C9-C10 -2°  0.67
5          C1-C2-C3-Cl4 9°; C2-C3-O5-C6 168°; C3-O5-C6-C7 -174°; O5-C6-C7-C8 0°; C7-C8-C9-C10 2°         1.19

**C=C[C@@H](Cl)OC/C=C/C1CC1**

conformer  shape                                                                                        energy above the lowest (kcal/mol)
1          C1-C2-C3-Cl4 111°; C2-C3-O5-C6 173°; C3-O5-C6-C7 -63°; O5-C6-C7-C8 118°; C7-C8-C9-C10 89°    0.00
2          C1-C2-C3-Cl4 -127°; C2-C3-O5-C6 168°; C3-O5-C6-C7 177°; O5-C6-C7-C8 122°; C7-C8-C9-C10 -17°  0.98
3          C1-C2-C3-Cl4 111°; C2-C3-O5-C6 172°; C3-O5-C6-C7 -175°; O5-C6-C7-C8 121°; C7-C8-C9-C10 21°   1.08
4          C1-C2-C3-Cl4 -124°; C2-C3-O5-C6 171°; C3-O5-C6-C7 -172°; O5-C6-C7-C8 1°; C7-C8-C9-C10 92°    1.33

**C=C[C@@H](Cl)OC/C=C/C=O**

conformer  shape                                                                                         energy above the lowest (kcal/mol)
1          C1-C2-C3-Cl4 110°; C2-C3-O5-C6 172°; C3-O5-C6-C7 -177°; O5-C6-C7-C8 1°; C7-C8-C9-O10 -179°    0.00
2          C1-C2-C3-Cl4 -126°; C2-C3-O5-C6 169°; C3-O5-C6-C7 -179°; O5-C6-C7-C8 -2°; C7-C8-C9-O10 180°   0.02
3          C1-C2-C3-Cl4 113°; C2-C3-O5-C6 167°; C3-O5-C6-C7 -81°; O5-C6-C7-C8 -5°; C7-C8-C9-O10 -179°    0.04
4          C1-C2-C3-Cl4 111°; C2-C3-O5-C6 172°; C3-O5-C6-C7 -171°; O5-C6-C7-C8 -135°; C7-C8-C9-O10 180°  0.77
5          C1-C2-C3-Cl4 8°; C2-C3-O5-C6 168°; C3-O5-C6-C7 -174°; O5-C6-C7-C8 0°; C7-C8-C9-O10 -179°      0.93

**C=C[C@@H](Cl)OC/C=C\C=O**

conformer  shape                                                                                           energy above the lowest (kcal/mol)
1          C1-C2-C3-Cl4 110°; C2-C3-O5-C6 170°; C3-O5-C6-C7 -178°; O5-C6-C7-C8 175°; C7-C8-C9-O10 1°       0.00
2          C1-C2-C3-Cl4 -126°; C2-C3-O5-C6 168°; C3-O5-C6-C7 -178°; O5-C6-C7-C8 176°; C7-C8-C9-O10 1°      0.04
3          C1-C2-C3-Cl4 -123°; C2-C3-O5-C6 174°; C3-O5-C6-C7 -66°; O5-C6-C7-C8 121°; C7-C8-C9-O10 177°     0.44
4          C1-C2-C3-Cl4 -124°; C2-C3-O5-C6 171°; C3-O5-C6-C7 -170°; O5-C6-C7-C8 -134°; C7-C8-C9-O10 -178°  1.13

**C=C[C@@H](Cl)OC/C=C/F**

conformer  shape                                                                       energy above the lowest (kcal/mol)
1          C1-C2-C3-Cl4 -124°; C2-C3-O5-C6 174°; C3-O5-C6-C7 -63°; O5-C6-C7-C8 116°    0.00
2          C1-C2-C3-Cl4 -124°; C2-C3-O5-C6 171°; C3-O5-C6-C7 -171°; O5-C6-C7-C8 -116°  0.80
3          C1-C2-C3-Cl4 -126°; C2-C3-O5-C6 168°; C3-O5-C6-C7 178°; O5-C6-C7-C8 117°    0.98
4          C1-C2-C3-Cl4 109°; C2-C3-O5-C6 171°; C3-O5-C6-C7 177°; O5-C6-C7-C8 116°     1.12
5          C1-C2-C3-Cl4 112°; C2-C3-O5-C6 166°; C3-O5-C6-C7 -83°; O5-C6-C7-C8 -9°      1.64